Isomers of C9H14, computed (gas phase, 298.15 K, ±0.018 eV)

isomer: relative enthalpy (eV)
- C1=C(C2CCC2)CCC1: 0.000
- C1=C[C@H](C2CCC2)CC1: 0.079